# Calculated conformers (isolated molecules, atoms numbered as in the SMILES, hydrogens last, ±0.1 kcal/mol)

## CC(C)(C)COS(=O)(=O)O

| conformer | shape | ΔE (kcal/mol) |
| --- | --- | --- |
| 1 | C1-C2-C5-O6 61°; C2-C5-O6-S7 -175°; C5-O6-S7-O8 -40°; O6-S7-O10-H22 84° | 0.00 |
| 2 | C1-C2-C5-O6 60°; C2-C5-O6-S7 179°; C5-O6-S7-O8 -176°; O6-S7-O10-H22 84° | 0.01 |
| 3 | C1-C2-C5-O6 62°; C2-C5-O6-S7 -135°; C5-O6-S7-O8 176°; O6-S7-O10-H22 -84° | 0.43 |
| 4 | C1-C2-C5-O6 60°; C2-C5-O6-S7 179°; C5-O6-S7-O8 66°; O6-S7-O10-H22 -88° | 1.39 |

## CC(C)COS(=O)(=O)O

| conformer | shape | ΔE (kcal/mol) |
| --- | --- | --- |
| 1 | C1-C2-C4-O5 62°; C2-C4-O5-S6 -180°; C4-O5-S6-O7 175°; O5-S6-O9-H19 -85° | 0.00 |
| 2 | C1-C2-C4-O5 63°; C2-C4-O5-S6 178°; C4-O5-S6-O7 175°; O5-S6-O9-H19 -85° | 0.21 |
| 3 | C1-C2-C4-O5 59°; C2-C4-O5-S6 97°; C4-O5-S6-O7 -37°; O5-S6-O9-H19 83° | 0.32 |
| 4 | C1-C2-C4-O5 -62°; C2-C4-O5-S6 -179°; C4-O5-S6-O7 -176°; O5-S6-O9-H19 -125° | 1.15 |
| 5 | C1-C2-C4-O5 -62°; C2-C4-O5-S6 180°; C4-O5-S6-O7 -66°; O5-S6-O9-H19 -89° | 1.60 |

## CCCOS(=O)(=O)O

| conformer | shape | ΔE (kcal/mol) |
| --- | --- | --- |
| 1 | C1-C2-C3-O4 -64°; C2-C3-O4-S5 -179°; C3-O4-S5-O6 -40°; O4-S5-O8-H16 84° | 0.00 |
| 2 | C1-C2-C3-O4 -63°; C2-C3-O4-S5 175°; C3-O4-S5-O6 39°; O4-S5-O8-H16 -85° | 0.00 |
| 3 | C1-C2-C3-O4 -179°; C2-C3-O4-S5 -176°; C3-O4-S5-O6 -174°; O4-S5-O8-H16 85° | 0.21 |
| 4 | C1-C2-C3-O4 -61°; C2-C3-O4-S5 -96°; C3-O4-S5-O6 173°; O4-S5-O8-H16 -82° | 0.45 |
| 5 | C1-C2-C3-O4 178°; C2-C3-O4-S5 98°; C3-O4-S5-O6 -171°; O4-S5-O8-H16 81° | 0.54 |

## CN(C)COS(=O)(=O)O

| conformer | shape | ΔE (kcal/mol) |
| --- | --- | --- |
| 1 | C1-N2-C4-O5 76°; N2-C4-O5-S6 67°; C4-O5-S6-O7 44°; O5-S6-O9-H18 44°; hydrogen bond O9-H···N2 1.76 Å | 0.00 |
| 2 | C1-N2-C4-O5 67°; N2-C4-O5-S6 178°; C4-O5-S6-O7 -37°; O5-S6-O9-H18 86° | 2.19 |
| 3 | C1-N2-C4-O5 66°; N2-C4-O5-S6 -174°; C4-O5-S6-O7 -75°; O5-S6-O9-H18 92° | 3.66 |

## COC(=O)COS(=O)(=O)O

| conformer | shape | ΔE (kcal/mol) |
| --- | --- | --- |
| 1 | C1-O2-C3-O4 1°; O2-C3-C5-O6 -170°; C3-C5-O6-S7 -73°; C5-O6-S7-O8 -16°; O6-S7-O10-H16 -53°; hydrogen bond O10-H···O4 1.77 Å | 0.00 |
| 2 | C1-O2-C3-O4 -2°; O2-C3-C5-O6 160°; C3-C5-O6-S7 96°; C5-O6-S7-O8 51°; O6-S7-O10-H16 -26°; hydrogen bond O10-H···O4 1.82 Å | 2.76 |
| 3 | C1-O2-C3-O4 1°; O2-C3-C5-O6 0°; C3-C5-O6-S7 74°; C5-O6-S7-O8 7°; O6-S7-O10-H16 55° | 4.64 |
| 4 | C1-O2-C3-O4 -1°; O2-C3-C5-O6 -8°; C3-C5-O6-S7 101°; C5-O6-S7-O8 -175°; O6-S7-O10-H16 -52° | 5.88 |

## COCCOS(=O)(=O)O

| conformer | shape | ΔE (kcal/mol) |
| --- | --- | --- |
| 1 | C1-O2-C3-C4 -77°; O2-C3-C4-O5 -68°; C3-C4-O5-S6 81°; C4-O5-S6-O7 29°; O5-S6-O9-H17 63°; hydrogen bond O9-H···O2 1.71 Å | 0.00 |
| 2 | C1-O2-C3-C4 179°; O2-C3-C4-O5 72°; C3-C4-O5-S6 -92°; C4-O5-S6-O7 -165°; O5-S6-O9-H17 -55°; hydrogen bond O9-H···O2 1.72 Å | 0.80 |
| 3 | C1-O2-C3-C4 164°; O2-C3-C4-O5 -83°; C3-C4-O5-S6 47°; C4-O5-S6-O7 -71°; O5-S6-O9-H17 -74°; hydrogen bond O9-H···O2 1.72 Å | 2.11 |